**Calculated reaction enthalpies from bond strengths (gas phase, 298.15 K, bond dissociation enthalpies in kcal/mol, ±0.5 kcal/mol)**

CC(=O)CCCF + OO (hydrogen peroxide) -> O=C(CO)CCCF + O (water); broken C-H in CC(=O)CCCF 96.4, O-O in OO (hydrogen peroxide) 50.1; formed C-O in O=C(CO)CCCF 90.0, H-O in O (water) 118.6; ΔH 146.5 - 208.6 = -62.1 kcal/mol

CC(=O)NCCCC(F)(F)F + S (hydrogen sulfide) -> FC(F)(F)CCCS + CC(N)=O (acetamide); broken C-N in CC(=O)NCCCC(F)(F)F 96.4, S-H in S (hydrogen sulfide) 90.9; formed C-S in FC(F)(F)CCCS 74.7, N-H in CC(N)=O (acetamide) 111.6; ΔH 187.3 - 186.3 = 1.0 kcal/mol